Tautomers, computed (gas phase, 298.15 K, from a machine-learned potential, ±3 kJ/mol):

tautomer A: tautomer B; ΔH (A to B) (kJ/mol); ΔG (A to B) (kJ/mol)
O=C(NC1CC2CCCC2N1)c1ccnnc1: OC(=NC1CC2CCCC2N1)c1ccnnc1; 36; 39